Calculated positions (Å), relaxed molecules. Atoms in the order of the SMILES, hydrogens last

atom  x (Å)   y (Å)   z (Å)
C1    3.202   -1.996  1.245
C2    1.967   -1.221  1.347
C3    0.943   -0.590  1.449
C4    -0.297  0.192   1.532
C5    -0.059  1.621   1.025
N6    0.571   1.612   -0.295
C7    -1.469  -0.535  0.852
C8    -1.336  -0.721  -0.651
C9    -1.752  0.488   -1.464
C10   -1.270  0.520   -2.888
O11   -2.486  1.343   -1.015
H12   3.079   -2.977  1.699
H13   3.485   -2.138  0.203
H14   4.019   -1.488  1.753
H15   -0.559  0.279   2.590
H16   -1.024  2.118   0.936
H17   0.534   2.156   1.775
H18   0.631   2.555   -0.654
H19   1.517   1.262   -0.211
H20   -1.569  -1.511  1.327
H21   -2.382  0.026   1.052
H22   -0.323  -1.012  -0.931
H23   -1.993  -1.533  -0.982
H24   -0.182  0.570   -2.888
H25   -1.685  1.379   -3.405
H26   -1.561  -0.398  -3.400

Bonds of each atom but hydrogen, with their lengths:
C1: C2 1.462, H12 1.088, H13 1.089, H14 1.088
C2: C1 1.462, C3 1.207
C3: C2 1.207, C4 1.468
C4: C3 1.468, C5 1.535, C7 1.538, H15 1.093
C5: C4 1.535, N6 1.463, H16 1.089, H17 1.096
N6: C5 1.463, H18 1.011, H19 1.012
C7: C4 1.538, C8 1.520, H20 1.090, H21 1.090
C8: C7 1.520, C9 1.515, H22 1.091, H23 1.096
C9: C8 1.515, C10 1.504, O11 1.213
C10: C9 1.504, H24 1.089, H25 1.085, H26 1.091
O11: C9 1.213

Double bond: C9=O11
Triple bond: C2#C3

C4 [C@@H]: H15, C5, C7 clockwise seen from C3

SMILES: CC#C[C@@H](CN)CCC(C)=O

atom  x (Å)   y (Å)   z (Å)
O1    2.492   0.286   -1.031
N2    2.061   1.416   -0.858
O3    2.738   2.395   -0.584
C4    0.581   1.615   -0.931
C5    0.022   1.730   0.477
C6    0.156   0.429   1.262
Cl7   -0.419  0.738   2.940
C8    -0.572  -0.716  0.650
C9    -0.014  -1.847  0.122
C10   -0.977  -2.716  -0.459
C11   -2.245  -2.222  -0.361
S12   -2.282  -0.708  0.438
H13   0.181   0.760   -1.467
H14   0.430   2.536   -1.484
H15   -1.032  1.995   0.401
H16   0.532   2.533   1.008
H17   1.203   0.150   1.363
H18   1.049   -2.035  0.140
H19   -0.739  -3.661  -0.922
H20   -3.163  -2.672  -0.700

Bonds of each atom but hydrogen, with their lengths:
O1: N2 1.222
N2: O1 1.222, O3 1.221, C4 1.495
O3: N2 1.221
C4: N2 1.495, C5 1.519, H13 1.086, H14 1.085
C5: C4 1.519, C6 1.525, H15 1.089, H16 1.089
C6: C5 1.525, Cl7 1.800, C8 1.488, H17 1.088
Cl7: C6 1.800
C8: C6 1.488, C9 1.367, S12 1.723
C9: C8 1.367, C10 1.421, H18 1.080
C10: C9 1.421, C11 1.364, H19 1.079
C11: C10 1.364, S12 1.712, H20 1.077
S12: C8 1.723, C11 1.712

Double bond: O1=N2
Aromatic bonds: C8:C9, C8:S12, C9:C10, C10:C11, C11:S12

C6 [C@@H]: H17, Cl7, C8 clockwise seen from C5

SMILES: O=[N+]([O-])CC[C@@H](Cl)c1cccs1